Bonds broken and formed (calculated, gas phase, 298.15 K, bond dissociation enthalpies in kcal/mol, from a machine-learned potential, ±0.4 kcal/mol)

C=CCC#N + hydrogen chloride (Cl) → vinyl chloride (C=CCl) + acetonitrile (CC#N): ΔH 5.7 kcal/mol
  broken: C-C in C=CCC#N 93.6, Cl-H in hydrogen chloride (Cl) 103.0
  formed: C-Cl in vinyl chloride (C=CCl) 94.6, C-H in acetonitrile (CC#N) 96.3